# Tautomeric equilibria, calculated (isolated molecules, 298.15 K, ±1.2 kJ/mol)

tautomer A: tautomer B | ΔH (A to B) (kJ/mol) | ΔG (A to B) (kJ/mol)
CC(=O)C(O)Cl: CC(O)C(=O)Cl | -11 | -11
CC(=O)C(O)Cl: CC(O)=C(O)Cl | 54 | 55
CC(=O)C(O)Cl: C=C(O)C(O)Cl | 56 | 60